## Vibrations (computed, isolated molecules, harmonic)

### O=Cc1cccc(/C=C/C2CCC2)c1, C13H14O

Harmonic vibrations (cm^-1): 21, 56, 64, 95, 115, 137, 210, 218, 264, 266, 327, 380, 442, 445, 499, 560, 578, 654, 663, 698, 767, 779, 798, 816, 855, 912, 926, 934, 940, 952, 985, 992, 993, 998, 1016, 1021, 1040, 1105, 1110, 1167, 1182, 1186, 1206, 1231, 1257, 1258, 1260, 1268, 1283, 1298, 1316, 1334, 1349, 1397, 1418, 1482, 1482, 1491, 1514, 1518, 1631, 1650, 1702, 1755, 2930, 3056, 3057, 3063, 3069, 3117, 3121, 3130, 3135, 3140, 3174, 3180, 3200, 3204
Zero-point energy: 615 kJ/mol
Entropy at 298.15 K (vibrations below 60 cm^-1 counted as 60): 476.2 J/(mol K)
Rotational constants (GHz): 1.330, 0.292, 0.248

### O=Cc1cccc(/C=C\c2ccc(F)cc2)c1, C15H11FO

Harmonic vibrations (cm^-1): 25, 29, 48, 93, 121, 151, 180, 228, 244, 258, 334, 401, 419, 427, 430, 445, 477, 501, 520, 582, 642, 659, 680, 708, 723, 756, 767, 805, 830, 832, 850, 874, 924, 942, 954, 966, 982, 990, 1006, 1015, 1023, 1034, 1102, 1113, 1160, 1177, 1181, 1202, 1244, 1262, 1268, 1311, 1323, 1331, 1346, 1408, 1431, 1448, 1471, 1520, 1551, 1624, 1634, 1651, 1656, 1684, 1755, 2932, 3145, 3164, 3176, 3176, 3183, 3196, 3196, 3211, 3216, 3217
Zero-point energy: 565 kJ/mol
Entropy at 298.15 K (vibrations below 60 cm^-1 counted as 60): 495.6 J/(mol K)
Rotational constants (GHz): 0.691, 0.304, 0.235

### O=[N+]([O-])/C=C/c1cccc(B(O)O)c1, C8H8BNO4

Harmonic vibrations (cm^-1): 23, 30, 70, 82, 120, 144, 166, 238, 279, 328, 351, 410, 431, 484, 500, 531, 545, 588, 611, 672, 707, 712, 728, 767, 810, 866, 926, 932, 938, 990, 995, 1001, 1004, 1017, 1028, 1112, 1135, 1195, 1221, 1280, 1302, 1326, 1355, 1384, 1387, 1421, 1468, 1521, 1583, 1627, 1650, 1696, 3155, 3181, 3185, 3193, 3205, 3259, 3860, 3901
Zero-point energy: 422 kJ/mol
Entropy at 298.15 K (vibrations below 60 cm^-1 counted as 60): 474.8 J/(mol K)
Rotational constants (GHz): 1.297, 0.311, 0.251

### O=[N+]([O-])/C=C\c1cccc(B(O)O)c1, C8H8BNO4

Harmonic vibrations (cm^-1): 20, 32, 50, 71, 128, 157, 189, 237, 317, 328, 401, 413, 441, 480, 530, 533, 559, 588, 623, 656, 703, 714, 716, 792, 813, 831, 884, 921, 949, 971, 983, 1006, 1007, 1018, 1035, 1111, 1140, 1194, 1205, 1252, 1310, 1358, 1379, 1393, 1414, 1419, 1472, 1519, 1583, 1622, 1654, 1690, 3157, 3175, 3183, 3191, 3206, 3251, 3857, 3879
Zero-point energy: 423 kJ/mol
Entropy at 298.15 K (vibrations below 60 cm^-1 counted as 60): 471.0 J/(mol K)
Rotational constants (GHz): 1.008, 0.468, 0.334

### O=[N+]([O-])/C=C/c1cccc(CCl)c1, C9H8ClNO2

Harmonic vibrations (cm^-1): 18, 20, 81, 96, 109, 118, 248, 255, 277, 297, 387, 446, 520, 544, 591, 618, 689, 723, 736, 748, 812, 816, 860, 914, 918, 931, 967, 994, 996, 1002, 1017, 1114, 1173, 1194, 1195, 1245, 1287, 1307, 1321, 1340, 1352, 1385, 1469, 1498, 1531, 1584, 1637, 1654, 1696, 3098, 3162, 3171, 3183, 3186, 3193, 3209, 3260
Zero-point energy: 408 kJ/mol
Entropy at 298.15 K (vibrations below 60 cm^-1 counted as 60): 461.2 J/(mol K)
Rotational constants (GHz): 1.552, 0.266, 0.235